Conformers of COC(=O)[C@]1(C(=O)O)C[C@@](N)(OC)CCCC[C@H]1F, calculated (isolated molecules, atoms numbered as in the SMILES, hydrogens last, machine-learned potential, ±0.1 kcal/mol):

| conformer | shape | energy above the lowest (kcal/mol) |
| --- | --- | --- |
| 1 | C1-O2-C3-O4 -1°; O2-C3-C5-C6 -99°; C3-C5-C6-O7 -164°; C5-C6-O8-H23 178°; C9-C10-N11-H26 56°; hydrogen bond N11-H···O4 2.30 Å | 0.00 |
| 2 | C1-O2-C3-O4 -2°; O2-C3-C5-C6 -94°; C3-C5-C6-O7 3°; C5-C6-O8-H23 -178°; C9-C10-N11-H26 54°; hydrogen bond N11-H···O4 2.22 Å | 0.46 |
| 3 | C1-O2-C3-O4 -1°; O2-C3-C5-C6 159°; C3-C5-C6-O7 -149°; C5-C6-O8-H23 -17°; C9-C10-N11-H26 178°; hydrogen bond O8-H···O4 1.72 Å | 1.34 |
| 4 | C1-O2-C3-O4 5°; O2-C3-C5-C6 74°; C3-C5-C6-O7 1°; C5-C6-O8-H23 -177°; C9-C10-N11-H26 62° | 1.74 |
| 5 | C1-O2-C3-O4 1°; O2-C3-C5-C6 34°; C3-C5-C6-O7 -133°; C5-C6-O8-H23 178°; C9-C10-N11-H26 175°; hydrogen bond N11-H···O4 2.28 Å | 2.12 |